Enthalpies of isomers (calculated, isolated molecules, 298.15 K):

C12H17ClN2O3 (±0.3 kcal/mol):

isomer	ΔH relative to the lowest isomer listed (kcal/mol)
C[C@H](Cl)[C@@H](N)C1(OC(=O)[C@H]2CO[C@@H](C#N)C2)CC1	0.0
C[C@H](Cl)[C@H](N)C1(OC(=O)[C@H]2CO[C@@H](C#N)C2)CC1	1.5
C[C@H](Cl)[C@@H](N)C1(OC(=O)[C@H]2CO[C@H](C#N)C2)CC1	1.6
C[C@H](Cl)[C@H](N)C1(OC(=O)[C@H]2CO[C@H](C#N)C2)CC1	2.1

C15H27FOS3 (±0.3 kcal/mol):

isomer	ΔH relative to the lowest isomer listed (kcal/mol)
CC(C)[C@]1(S)CCC[C@@]1(F)SC[C@H]1CCCSCOC1	0.0
CC(C)[C@]1(S)CCC[C@]1(F)SC[C@@H]1CCCSCOC1	0.6
CC(C)[C@]1(S)CCC[C@@]1(F)SC[C@@H]1CCCSCOC1	1.7
CC(C)[C@]1(S)CCC[C@]1(F)SC[C@H]1CCCSCOC1	2.4

C8H15NO (±0.2 kcal/mol):

isomer	ΔH relative to the lowest isomer listed (kcal/mol)
C1CN[C@H]2CCC[C@H]2OC1	0.0
C1CN[C@H]2CCC[C@@H]2OC1	1.8

C13H11Cl2N3O3S (±0.3 kcal/mol):

isomer	ΔH relative to the lowest isomer listed (kcal/mol)
COc1cc([C@H](Cl)O[C@@H](CO)c2sc(Cl)cc2C#N)ncn1	0.0
COc1cc([C@H](Cl)O[C@H](CO)c2sc(Cl)cc2C#N)ncn1	1.4

C6H9NO (±0.18 kcal/mol):

isomer	ΔH relative to the lowest isomer listed (kcal/mol)
CC#C[C@H](O)/C=C\N	0.0
CC#C[C@H](O)/C=C/N	0.8

C4H6ClN3O3S (±0.5 kcal/mol):

isomer	ΔH relative to the lowest isomer listed (kcal/mol)
CNc1oc(Cl)nc1S(N)(=O)=O	0.0
NNc1occ(S(N)(=O)=O)c1Cl	27.1